Conformers (computed, gas phase, atoms numbered as in the SMILES, hydrogens last, from a machine-learned potential, ±0.1 kcal/mol):

**C[C@@H]1NCC[C@@H]1C(N)=O**

conformer	shape	energy above the lowest (kcal/mol)
1	C5-C6-C7-N8 -57°; C6-C7-N8-H20 -172°; hydrogen bond N8-H···N3 2.14 Å	0.00
2	C5-C6-C7-N8 138°; C6-C7-N8-H20 176°	0.61
3	C5-C6-C7-N8 161°; C6-C7-N8-H20 -177°	3.04
4	C5-C6-C7-N8 160°; C6-C7-N8-H20 -10°	3.19
5	C5-C6-C7-N8 -34°; C6-C7-N8-H20 173°	3.40

**C[C@@H]1NCC[C@H]1C(N)=O**

conformer	shape	energy above the lowest (kcal/mol)
1	C5-C6-C7-N8 69°; C6-C7-N8-H20 7°; hydrogen bond N8-H···N3 2.11 Å	0.00
2	C5-C6-C7-N8 -141°; C6-C7-N8-H20 11°	0.87
3	C5-C6-C7-N8 34°; C6-C7-N8-H20 6°	2.63

**OB(O)C1=C[C@@H]1C(F)F**

conformer	shape	energy above the lowest (kcal/mol)
1	H10-O1-B2-O3 -1°; O1-B2-O3-H11 179°; O1-B2-C4-C5 -29°; C5-C6-C7-F8 -129°	0.00
2	H10-O1-B2-O3 180°; O1-B2-O3-H11 179°; O1-B2-C4-C5 -36°; C5-C6-C7-F8 -127°	1.71
3	H10-O1-B2-O3 1°; O1-B2-O3-H11 -178°; O1-B2-C4-C5 -137°; C5-C6-C7-F8 -148°	2.37
4	H10-O1-B2-O3 0°; O1-B2-O3-H11 0°; O1-B2-C4-C5 -175°; C5-C6-C7-F8 88°	4.87

**C#CC[C@@H](O)C(=C)C**

conformer	shape	energy above the lowest (kcal/mol)
1	C2-C3-C4-O5 58°; C3-C4-O5-H13 -52°; C3-C4-C6-C7 108°	0.00
2	C2-C3-C4-O5 -64°; C3-C4-O5-H13 59°; C3-C4-C6-C7 -130°	0.22
3	C2-C3-C4-O5 -180°; C3-C4-O5-H13 178°; C3-C4-C6-C7 129°	0.22
4	C2-C3-C4-O5 -56°; C3-C4-O5-H13 58°; C3-C4-C6-C7 -1°	0.99
5	C2-C3-C4-O5 68°; C3-C4-O5-H13 -174°; C3-C4-C6-C7 123°	1.42